Conformers of C=CC[C@@H]1C(=O)OC[C@H]1F (calculated, isolated molecules, atoms numbered as in the SMILES, hydrogens last, ±0.1 kcal/mol)

{"conformer": "1", "shape": "C1-C2-C3-C4 116°; C2-C3-C4-C5 59°", "energy_above_the_lowest_kcal_per_mol": 0.00}
{"conformer": "2", "shape": "C1-C2-C3-C4 -119°; C2-C3-C4-C5 -177°", "energy_above_the_lowest_kcal_per_mol": 0.20}
{"conformer": "3", "shape": "C1-C2-C3-C4 113°; C2-C3-C4-C5 59°", "energy_above_the_lowest_kcal_per_mol": 0.34}
{"conformer": "4", "shape": "C1-C2-C3-C4 -99°; C2-C3-C4-C5 63°", "energy_above_the_lowest_kcal_per_mol": 0.80}
{"conformer": "5", "shape": "C1-C2-C3-C4 -119°; C2-C3-C4-C5 179°", "energy_above_the_lowest_kcal_per_mol": 1.23}